## Bonds broken and formed, computed (gas phase, 298.15 K, bond dissociation enthalpies in kJ/mol, ±1.9 kJ/mol)

CC(O)(O)C=O + CCl -> COC(C)(O)C=O + Cl; broken O-H in CC(O)(O)C=O 435, C-Cl in CCl 350; formed O-C in COC(C)(O)C=O 340, H-Cl in Cl 431; ΔH 785 - 771 = 14 kJ/mol

CC(O)(O)CCO + C -> CCCC(C)(O)O + O; broken C-O in CC(O)(O)CCO 401, C-H in C 438; formed C-C in CCCC(C)(O)O 370, O-H in O 496; ΔH 839 - 866 = -27 kJ/mol